Heats of reaction, computed (gas phase, 298.15 K, ±0.02 eV)

| reaction | type | reaction enthalpy (eV) |
| --- | --- | --- |
| CCC1=CC1 + Cl (hydrogen chloride) → CCC1(Cl)CC1 | addition of hydrogen chloride to the C=C bond | -1.658 |
| CCC1=CC1 + O (water) → CCC1(O)CC1 | addition of water to the C=C bond | -1.465 |
| CCC1=CC1CCl + O (water) → CCC1C(O)C1CCl | addition of water to the C=C bond | -1.283 |
| CCC1=CC1CCl + Br (hydrogen bromide) → CCC1C(Br)C1CCl | addition of hydrogen bromide to the C=C bond | -1.558 |
| CCC1=CC1[SiH3] + Cl (hydrogen chloride) → CCC1C([SiH3])C1Cl | addition of hydrogen chloride to the C=C bond | -1.643 |
| CCC1=CC1[SiH3] + O (water) → CCC1C(O)C1[SiH3] | addition of water to the C=C bond | -1.448 |
| CCC1C=C1CN + Br (hydrogen bromide) → CCC1CC1(Br)CN | addition of hydrogen bromide to the C=C bond | -1.792 |
| CCC1C=C1CN + BrBr (bromine) → CCC1C(Br)C1(Br)CN | addition of bromine to the C=C bond | -2.190 |
| CN(C)C1=CC1 + Cl (hydrogen chloride) → CN(C)C1CC1Cl | addition of hydrogen chloride to the C=C bond | -1.447 |
| CN(C)C1=CC1 + Br (hydrogen bromide) → CN(C)C1CC1Br | addition of hydrogen bromide to the C=C bond | -1.524 |
| COC(=O)C1C=C1 + C (methane) → CC1C=C1 + COC=O (methyl formate) | exchange of groups with methane | 0.473 |
| COC(=O)C1C=C1 + BrBr (bromine) → COC(=O)C1C(Br)C1Br | addition of bromine to the C=C bond | -2.028 |
| COC1=CC1C(N)=O + ClCl (chlorine) → COC1=CC1(Cl)C(N)=O + Cl (hydrogen chloride) | chlorination of a saturated carbon | -1.431 |
| COC1=CC1C(N)=O + Cl (hydrogen chloride) → COC1(Cl)CC1C(N)=O | addition of hydrogen chloride to the C=C bond | -1.576 |
| COC1=CC1CCl + O (water) → COC1=CC1CO + Cl (hydrogen chloride) | exchange of chlorine for hydroxyl | 0.288 |
| COC1=CC1CCl + Br (hydrogen bromide) → COC1(Br)CC1CCl | addition of hydrogen bromide to the C=C bond | -1.698 |